Calculated proton affinities (isolated molecules, 298.15 K, ±0.4 kcal/mol)

N#CC=CCCc1ccccc1

ion formed: atom | proton affinity (kcal/mol)
- [NH+]#CC=CCCc1ccccc1: N | 196.1

N#CC=CCN

- N#CC=CC[NH3+]: N | 211.9
- [NH+]#CC=CCN: N | 196.7

N#CC=CCS

- [NH+]#CC=CCS: N | 190.9
- N#CC=CC[SH2+]: S | 183.8

N#CC=CC[N+](=O)[O-]

- [NH+]#CC=CC[N+](=O)[O-]: N | 185.2